Computed bond lengths and angles of CN(C)CC(C=O)C=O (gas phase, atoms numbered as in the SMILES, hydrogens last)

bond: length (Å)
- C1-N2: 1.455
- N2-C3: 1.453
- N2-C4: 1.455
- C4-C5: 1.529
- C5-C6: 1.513
- C6=O7: 1.207
- C5-C8: 1.516
- C8=O9: 1.207

angle: value (degrees)
- C1-N2-C3: 110.2
- C1-N2-C4: 112.2
- C3-N2-C4: 110.0
- N2-C4-C5: 110.8
- C4-C5-C6: 109.3
- C4-C5-C8: 114.3
- C6-C5-C8: 113.3
- C5-C6-O7: 124.2
- C5-C8-O9: 122.7